**Conformers of C[S@@](=O)[C@@H]1CC[C@H]1S, computed (gas phase, atoms numbered as in the SMILES, hydrogens last, machine-learned potential, ±0.4 kJ/mol)**

{"conformer": "1", "shape": "C1-S2-C4-C5 -67°; C6-C7-S8-H18 -172°", "delta_e_kj_per_mol": 0.00}
{"conformer": "2", "shape": "C1-S2-C4-C5 -66°; C6-C7-S8-H18 -86°", "delta_e_kj_per_mol": 2.17}
{"conformer": "3", "shape": "C1-S2-C4-C5 180°; C6-C7-S8-H18 54°", "delta_e_kj_per_mol": 4.58}
{"conformer": "4", "shape": "C1-S2-C4-C5 179°; C6-C7-S8-H18 -83°", "delta_e_kj_per_mol": 7.81}
{"conformer": "5", "shape": "C1-S2-C4-C5 -74°; C6-C7-S8-H18 -70°", "delta_e_kj_per_mol": 8.68}